Conformers of O=C/C=N\OC(=O)Cc1ccc(Cl)cc1, computed (gas phase, atoms numbered as in the SMILES, hydrogens last, from a machine-learned potential, ±0.004 eV)

conformer: shape, energy above the lowest (eV)
1: O1-C2-C3-N4 180°; C3-N4-O5-C6 175°; N4-O5-C6-O7 177°; O5-C6-C8-C9 -76°; C6-C8-C9-C10 -61°, 0.000
2: O1-C2-C3-N4 178°; C3-N4-O5-C6 177°; N4-O5-C6-O7 178°; O5-C6-C8-C9 -77°; C6-C8-C9-C10 -62°, 0.000
3: O1-C2-C3-N4 -177°; C3-N4-O5-C6 -170°; N4-O5-C6-O7 2°; O5-C6-C8-C9 -64°; C6-C8-C9-C10 -70°, 0.011